Geometry, computed (isolated molecules, Å, at the energy minimum):

20
C6H10O4
H 0.438 -0.564 1.056
H -0.306 0.510 -2.601
H 0.094 3.489 1.900
C -0.547 0.061 -0.753
H 1.203 3.475 0.499
H 0.633 -2.865 1.904
O -0.179 1.931 0.651
C 0.174 -3.216 0.989
O 0.156 2.205 -1.553
H -0.064 -2.674 -1.124
O -0.573 -0.282 -2.117
H 0.262 -4.276 0.787
H 1.419 -0.724 -0.416
O -1.114 -2.656 0.712
C 0.418 -0.847 0.004
C 0.183 3.307 0.836
C -0.008 -2.280 -0.116
H -0.491 3.949 0.276
C -0.151 1.514 -0.612
H -1.547 -0.057 -0.324

Structure: COC(=O)[C@@H](O)C[C@H]1CO1

18
C5H9ClO3
H 0.048 2.084 1.232
C -0.593 -2.257 2.004
H 0.825 2.225 -2.067
H 1.679 0.323 -0.668
C -0.315 -0.115 1.133
C -0.336 0.762 -0.100
O -0.071 2.091 0.274
O -0.593 -1.387 0.862
C 0.709 1.184 -2.347
H 0.474 -0.738 -1.415
O -0.069 0.311 2.236
H -1.370 -1.956 2.701
H -0.789 -3.247 1.614
Cl -0.822 1.061 -3.266
H 0.371 -2.219 2.503
H -1.336 0.694 -0.538
C 0.687 0.290 -1.126
H 1.500 0.894 -3.031

Structure: COC(=O)[C@@H](O)CCCl

17
C4H9NO3
C -2.577 0.634 0.402
H -2.564 -0.019 1.270
O -0.241 1.203 1.463
H -3.373 0.355 -0.279
O -1.362 0.478 -0.344
H 1.026 -2.721 -0.084
H 1.799 -1.596 0.802
C -0.259 0.779 0.333
C 1.000 0.566 -0.484
H 2.034 -0.969 -1.519
O 2.117 0.880 0.313
H 0.956 1.232 -1.351
N 1.002 -1.752 0.199
C 1.099 -0.873 -0.958
H -2.689 1.664 0.726
H 0.270 -1.080 -1.633
H 1.763 1.221 1.145

Structure: COC(=O)[C@@H](O)CN

20
C5H10O4S
H -1.738 0.907 0.707
O 2.144 0.010 0.488
H 2.135 -0.389 3.011
C 1.133 -0.755 2.808
C 1.030 0.366 0.780
C -1.249 -0.764 -2.514
C 0.197 1.234 -0.150
H 1.185 -1.727 2.325
H -1.780 1.430 -0.986
H 0.185 2.231 0.309
O -0.330 -1.682 -0.208
H -0.277 -0.324 -2.706
H 0.547 -0.804 3.717
O 0.434 0.157 1.948
H -2.049 -0.147 -2.919
H -1.318 -1.771 -2.920
S -1.499 -0.934 -0.744
O 0.823 1.290 -1.403
H 1.685 0.867 -1.277
C -1.258 0.803 -0.265

Structure: COC(=O)[C@@H](O)C[S@@](C)=O

27
C10H11NO5
O -1.828 1.773 0.668
C 1.965 -0.892 1.579
H 2.398 1.076 0.854
H 1.854 1.691 -1.570
O 2.076 -3.015 3.257
C 1.858 0.157 0.677
H -0.248 3.003 -1.659
C 0.447 -2.204 0.214
H -0.272 -1.239 -1.555
C -0.056 2.280 -0.861
C -3.240 0.433 -1.101
H -3.082 -0.288 -0.304
H -3.587 -0.056 -2.003
C 0.894 1.203 -1.403
H 0.518 0.855 -2.364
C -1.387 1.683 -0.451
H -0.084 -3.129 0.057
C 0.351 -1.143 -0.676
N 1.359 -3.169 2.280
C 1.253 -2.055 1.331
H 2.582 -0.821 2.461
H -3.952 1.185 -0.772
C 1.050 0.046 -0.457
O 0.514 2.931 0.243
O -1.994 1.053 -1.455
O 0.721 -4.184 2.036
H -0.109 2.827 0.974

Structure: COC(=O)[C@@H](O)Cc1ccc([N+](=O)[O-])cc1

24
C9H11NO3
C 0.531 0.069 1.168
H -1.815 2.010 -0.140
O -1.668 0.541 -1.546
N -0.538 -2.193 2.463
H 0.875 -1.188 -3.573
H 1.567 -1.385 -0.038
H 1.970 1.000 -0.107
C -0.862 -0.951 2.834
O -1.014 2.465 0.150
C 0.052 1.868 -0.537
H 1.323 2.058 1.150
H -0.729 -0.427 -3.767
H -0.469 -1.611 -2.473
O 0.461 0.222 -2.192
H -0.670 1.172 2.574
H 0.564 2.618 -1.146
C 0.320 -2.308 1.447
C 1.069 1.268 0.444
H 0.580 -3.318 1.157
C -0.494 0.810 -1.475
C -0.363 0.195 2.229
H -1.557 -0.870 3.659
C 0.873 -1.223 0.777
C -0.006 -0.823 -3.060

Structure: COC(=O)[C@@H](O)Cc1ccncc1